Conformers (calculated, gas phase, atoms numbered as in the SMILES, hydrogens last, from a machine-learned potential, ±0.4 kJ/mol):

**CC(=O)[C@@H]1CC[C@@H](OC(F)(F)F)C1**

| conformer | shape | ΔE (kJ/mol) |
| --- | --- | --- |
| 1 | C1-C2-C4-C5 -84°; C6-C7-O8-C9 -149°; C7-O8-C9-F10 -175° | 0.00 |
| 2 | C1-C2-C4-C5 -87°; C6-C7-O8-C9 -95°; C7-O8-C9-F10 176° | 2.10 |
| 3 | C1-C2-C4-C5 -165°; C6-C7-O8-C9 -148°; C7-O8-C9-F10 64° | 2.12 |
| 4 | C1-C2-C4-C5 -166°; C6-C7-O8-C9 -148°; C7-O8-C9-F10 -177° | 2.13 |
| 5 | C1-C2-C4-C5 -80°; C6-C7-O8-C9 -153°; C7-O8-C9-F10 63° | 5.26 |

**CC(=O)[C@@H]1CC[C@H](OC(F)(F)F)C1**

| conformer | shape | ΔE (kJ/mol) |
| --- | --- | --- |
| 1 | C1-C2-C4-C5 -61°; C6-C7-O8-C9 149°; C7-O8-C9-F10 56° | 0.00 |
| 2 | C1-C2-C4-C5 -60°; C6-C7-O8-C9 149°; C7-O8-C9-F10 54° | 0.09 |
| 3 | C1-C2-C4-C5 -169°; C6-C7-O8-C9 156°; C7-O8-C9-F10 57° | 0.43 |
| 4 | C1-C2-C4-C5 -86°; C6-C7-O8-C9 155°; C7-O8-C9-F10 57° | 0.59 |
| 5 | C1-C2-C4-C5 -170°; C6-C7-O8-C9 92°; C7-O8-C9-F10 -178° | 0.95 |

**O=CC/C=C/C(=O)CBr**

| conformer | shape | ΔE (kJ/mol) |
| --- | --- | --- |
| 1 | O1-C2-C3-C4 -3°; C2-C3-C4-C5 -127°; C4-C5-C6-O7 -178°; C5-C6-C8-Br9 75° | 0.00 |
| 2 | O1-C2-C3-C4 -1°; C2-C3-C4-C5 -127°; C4-C5-C6-O7 3°; C5-C6-C8-Br9 60° | 2.90 |
| 3 | O1-C2-C3-C4 6°; C2-C3-C4-C5 135°; C4-C5-C6-O7 -177°; C5-C6-C8-Br9 75° | 3.15 |
| 4 | O1-C2-C3-C4 118°; C2-C3-C4-C5 107°; C4-C5-C6-O7 0°; C5-C6-C8-Br9 62° | 3.68 |
| 5 | O1-C2-C3-C4 117°; C2-C3-C4-C5 109°; C4-C5-C6-O7 -176°; C5-C6-C8-Br9 74° | 4.06 |

**NCCC(=O)/C=C(/O)C(N)=O**

| conformer | shape | ΔE (kJ/mol) |
| --- | --- | --- |
| 1 | H12-N1-C2-C3 74°; N1-C2-C3-C4 -67°; C2-C3-C4-O5 -4°; C3-C4-C6-C7 -180°; C6-C7-O8-H19 -180°; hydrogen bond O8-H···O11 1.81 Å; hydrogen bond N10-H···O5 1.70 Å | 0.00 |
| 2 | H12-N1-C2-C3 -60°; N1-C2-C3-C4 67°; C2-C3-C4-O5 5°; C3-C4-C6-C7 -179°; C6-C7-O8-H19 180°; hydrogen bond O8-H···O11 1.81 Å; hydrogen bond N10-H···O5 1.70 Å | 2.97 |
| 3 | H12-N1-C2-C3 175°; N1-C2-C3-C4 -176°; C2-C3-C4-O5 2°; C3-C4-C6-C7 180°; C6-C7-O8-H19 180°; hydrogen bond O8-H···O11 1.81 Å; hydrogen bond N10-H···O5 1.69 Å | 5.97 |
| 4 | H12-N1-C2-C3 -59°; N1-C2-C3-C4 -63°; C2-C3-C4-O5 94°; C3-C4-C6-C7 178°; C6-C7-O8-H19 -180°; hydrogen bond O8-H···O11 1.80 Å; hydrogen bond N10-H···O5 1.69 Å | 6.44 |